Geometry of C(=N\[C@@H]1CS[C@@H]2CCC[C@H]12)/c1cc2cncnc2c2cnncc12, C18H17N5S, computed (isolated molecules, Å, at the energy minimum)

41
C(=N\[C@@H]1CS[C@@H]2CCC[C@H]12)/c1cc2cncnc2c2cnncc12 C18H17N5S
C 0.705 -4.240 -1.445
C 0.398 4.139 -0.544
H 1.487 -4.371 -2.190
N -1.313 1.113 3.105
H 1.262 -3.202 1.468
C -0.101 -4.724 0.752
H 0.581 0.482 -2.024
C -0.974 3.372 2.856
N -0.187 -0.689 -0.509
H 0.032 -5.245 1.698
C 0.267 6.588 0.501
C -0.073 4.363 0.756
S -0.892 -4.131 -2.346
H -1.939 -1.972 -2.339
C 0.053 1.729 -0.340
H 0.823 2.676 -2.077
H 0.463 -1.608 -2.296
C 0.799 5.279 -1.265
C -0.006 -1.865 -1.336
H -1.913 -2.657 -0.703
C -0.436 1.939 1.008
C 0.693 -5.345 -0.392
H 0.218 7.587 0.911
H 1.893 -2.602 -0.649
C 0.406 -3.276 0.799
C -0.876 0.910 1.879
H -1.033 4.356 3.299
C 0.453 2.816 -1.068
H 1.722 -5.540 -0.073
C 0.162 0.426 -1.012
C 0.851 -2.927 -0.643
N -0.137 5.606 1.280
N 0.740 6.494 -0.762
C -1.343 -2.534 -1.624
H -0.864 -0.115 1.548
H -0.346 -2.581 1.167
N -1.365 2.367 3.609
H 1.176 5.178 -2.277
C -0.494 3.230 1.538
H -1.163 -4.747 0.505
H 0.271 -6.276 -0.766

Rotational constants (GHz): 0.532, 0.099, 0.088